Bond lengths and angles (computed, gas phase, atoms numbered as in the SMILES, hydrogens last)

NC(=O)c1ccccc1Cc1ccccc1

bond     length (Å)
N1-C2    1.364
C2=O3    1.217
C2-C4    1.498
C4:C5    1.393
C5:C6    1.391
C6:C7    1.387
C7:C8    1.392
C8:C9    1.392
C9-C10   1.509
C10-C11  1.512
C11:C12  1.393
C12:C13  1.392
C13:C14  1.390
C14:C15  1.392
C15:C16  1.389
C9:C4    1.403
C16:C11  1.396

angle       value (degrees)
N1-C2-O3    122.4
N1-C2-C4    114.7
O3-C2-C4    122.8
C2-C4-C5    119.2
C2-C4-C9    120.5
C5-C4-C9    120.3
C4-C5-C6    120.7
C5-C6-C7    119.4
C6-C7-C8    119.9
C7-C8-C9    121.5
C8-C9-C10   120.2
C8-C9-C4    118.2
C10-C9-C4   121.5
C9-C10-C11  112.2

NC(=O)c1ccccc1N

bond    length (Å)
N1-C2   1.366
C2=O3   1.225
C2-C4   1.485
C4:C5   1.401
C5:C6   1.383
C6:C7   1.395
C7:C8   1.381
C8:C9   1.405
C9-N10  1.372
C9:C4   1.411

angle      value (degrees)
N1-C2-O3   120.4
N1-C2-C4   116.5
O3-C2-C4   123.2
C2-C4-C5   120.7
C2-C4-C9   120.1
C5-C4-C9   119.2
C4-C5-C6   121.9
C5-C6-C7   118.7
C6-C7-C8   120.5
C7-C8-C9   121.4
C8-C9-N10  119.6
C8-C9-C4   118.3
N10-C9-C4  122.0

NC(=O)c1ccccc1S

bond    length (Å)
N1-C2   1.361
C2=O3   1.221
C2-C4   1.495
C4:C5   1.400
C5:C6   1.385
C6:C7   1.391
C7:C8   1.385
C8:C9   1.399
C9-S10  1.760
C9:C4   1.405

angle      value (degrees)
N1-C2-O3   121.3
N1-C2-C4   115.1
O3-C2-C4   123.7
C2-C4-C5   118.7
C2-C4-C9   122.2
C5-C4-C9   119.1
C4-C5-C6   121.6
C5-C6-C7   119.1
C6-C7-C8   120.1
C7-C8-C9   121.3
C8-C9-S10  115.6
C8-C9-C4   118.8
S10-C9-C4  125.6

NCc1ccccc1C(=O)O

bond    length (Å)
N1-C2   1.472
C2-C3   1.506
C3:C4   1.395
C4:C5   1.389
C5:C6   1.389
C6:C7   1.388
C7:C8   1.395
C8-C9   1.508
C9=O10  1.205
C9-O11  1.332
C8:C3   1.405

angle       value (degrees)
N1-C2-C3    109.5
C2-C3-C4    118.1
C2-C3-C8    123.2
C4-C3-C8    118.7
C3-C4-C5    121.5
C4-C5-C6    119.6
C5-C6-C7    119.6
C6-C7-C8    121.1
C7-C8-C9    115.2
C7-C8-C3    119.5
C9-C8-C3    125.3
C8-C9-O10   120.7
C8-C9-O11   118.2
O10-C9-O11  121.0

NCc1ccccc1C1CC1

bond     length (Å)
N1-C2    1.466
C2-C3    1.510
C3:C4    1.393
C4:C5    1.391
C5:C6    1.387
C6:C7    1.392
C7:C8    1.393
C8-C9    1.492
C9-C10   1.500
C10-C11  1.501
C8:C3    1.408
C11-C9   1.513

angle       value (degrees)
N1-C2-C3    115.1
C2-C3-C4    119.1
C2-C3-C8    121.6
C4-C3-C8    119.2
C3-C4-C5    121.5
C4-C5-C6    119.3
C5-C6-C7    119.8
C6-C7-C8    121.4
C7-C8-C9    121.3
C7-C8-C3    118.8
C9-C8-C3    119.9
C8-C9-C10   122.2
C8-C9-C11   120.4
C10-C9-C11  59.8

NCc1ccccc1Cc1ccccc1

bond     length (Å)
N1-C2    1.468
C2-C3    1.506
C3:C4    1.392
C4:C5    1.392
C5:C6    1.387
C6:C7    1.392
C7:C8    1.392
C8-C9    1.507
C9-C10   1.513
C10:C11  1.394
C11:C12  1.391
C12:C13  1.390
C13:C14  1.391
C14:C15  1.390
C8:C3    1.406
C15:C10  1.395

angle       value (degrees)
N1-C2-C3    110.5
C2-C3-C4    119.2
C2-C3-C8    121.5
C4-C3-C8    119.2
C3-C4-C5    121.4
C4-C5-C6    119.4
C5-C6-C7    119.6
C6-C7-C8    121.5
C7-C8-C9    119.9
C7-C8-C3    118.9
C9-C8-C3    121.2
C8-C9-C10   114.0
C9-C10-C11  120.0
C9-C10-C15  121.4